Reaction enthalpies from bond strengths, computed (isolated molecules, 298.15 K, bond dissociation enthalpies in kJ/mol, machine-learned potential, ±2 kJ/mol):

C=CCC(=O)OCC#N + CCl -> C=CC + N#CCOC(=O)CCl: ΔH 14.4 kJ/mol
  broken: C-C in C=CCC(=O)OCC#N 402.9, C-Cl in CCl 349.7
  formed: C-C in C=CC 423.0, C-Cl in N#CCOC(=O)CCl 315.2

C=CCC(=O)O + CCl -> C=C(C)CC(=O)O + Cl: ΔH -45.9 kJ/mol
  broken: C-H in C=CCC(=O)O 456.5, C-Cl in CCl 349.7
  formed: C-C in C=C(C)CC(=O)O 421.0, H-Cl in Cl 431.1

CSC=CC(O)C1CO1 + ClCl -> Cl + CSC=CC(O)C1(Cl)CO1: ΔH -128.9 kJ/mol
  broken: H-C in CSC=CC(O)C1CO1 437.2, Cl-Cl in ClCl 242.0
  formed: H-Cl in Cl 431.1, C-Cl in CSC=CC(O)C1(Cl)CO1 377.0

C=Cc1ncc(F)cn1 + CCl -> C + C=Cc1ncc(F)c(Cl)n1: ΔH -20.7 kJ/mol
  broken: H-C in C=Cc1ncc(F)cn1 446.9, C-Cl in CCl 349.7
  formed: H-C in C 438.0, C-Cl in C=Cc1ncc(F)c(Cl)n1 379.3